Vibrations, calculated (gas phase, harmonic)

CC(C)N1C[C@H](S[C@@H]2CC[C@H]3CCC[C@@H](C#N)[C@@H]3C2)[C@H]([N+](=O)[O-])C1, C18H29N3O2S:

Vibrational wavenumbers, cm⁻¹: 9, 20, 28, 35, 46, 74, 88, 94, 109, 120, 135, 151, 170, 185, 197, 218, 232, 252, 267, 283, 306, 319, 328, 340, 344, 358, 381, 412, 420, 430, 453, 466, 484, 504, 508, 535, 542, 594, 638, 688, 696, 769, 779, 784, 812, 825, 850, 853, 866, 888, 893, 914, 922, 925, 934, 962, 967, 970, 993, 1006, 1010, 1037, 1043, 1054, 1062, 1079, 1082, 1099, 1108, 1117, 1118, 1141, 1149, 1155, 1161, 1191, 1194, 1208, 1213, 1216, 1229, 1236, 1249, 1260, 1266, 1268, 1288, 1296, 1303, 1312, 1313, 1322, 1333, 1337, 1345, 1360, 1368, 1369, 1370, 1374, 1378, 1379, 1387, 1399, 1401, 1403, 1411, 1413, 1413, 1422, 1485, 1491, 1492, 1494, 1499, 1500, 1504, 1505, 1509, 1515, 1520, 1523, 1614, 2284, 2919, 2969, 2989, 3006, 3012, 3016, 3022, 3028, 3030, 3040, 3042, 3045, 3050, 3054, 3061, 3070, 3074, 3076, 3078, 3082, 3094, 3095, 3108, 3116, 3117, 3122, 3125, 3129, 3153
Zero-point energy: 1212 kJ/mol
Entropy at 298.15 K (vibrations below 60 cm^-1 counted as 60): 679.3 J/(mol K)
Rotational constants (GHz): 0.569, 0.092, 0.086

CC(C)N1C[C@]2(C)N[C@H](Br)O[C@H]2S[C@@]1(N)C(C)(C)C[N+](=O)[O-], C13H25BrN4O3S:

Vibrational wavenumbers, cm⁻¹: 28, 44, 56, 68, 76, 99, 111, 135, 167, 189, 193, 205, 215, 219, 226, 237, 243, 249, 261, 263, 268, 279, 304, 313, 344, 347, 356, 372, 397, 405, 415, 424, 437, 439, 476, 512, 517, 549, 560, 570, 649, 667, 682, 714, 759, 764, 785, 821, 846, 865, 891, 922, 923, 935, 948, 951, 959, 961, 974, 984, 1008, 1018, 1043, 1046, 1052, 1063, 1070, 1095, 1130, 1151, 1159, 1170, 1192, 1207, 1216, 1230, 1239, 1245, 1264, 1274, 1311, 1316, 1348, 1350, 1359, 1380, 1383, 1392, 1401, 1404, 1412, 1414, 1418, 1425, 1440, 1443, 1484, 1486, 1493, 1495, 1505, 1507, 1508, 1509, 1514, 1520, 1524, 1525, 1603, 1654, 2969, 3005, 3033, 3035, 3040, 3044, 3054, 3108, 3109, 3111, 3120, 3120, 3122, 3125, 3126, 3132, 3137, 3152, 3159, 3165, 3195, 3233, 3509, 3576, 3595
Zero-point energy: 1040 kJ/mol
Entropy at 298.15 K (vibrations below 60 cm^-1 counted as 60): 663.4 J/(mol K)
Rotational constants (GHz): 0.468, 0.112, 0.105

CC(C)N1C[C@]2(C)N[C@H](Br)O[C@@H]2S[C@@]1(N)C(C)(C)C[N+](=O)[O-], C13H25BrN4O3S:

Vibrational wavenumbers, cm⁻¹: 30, 47, 51, 68, 74, 104, 119, 130, 163, 167, 188, 195, 201, 213, 219, 221, 238, 240, 245, 260, 276, 292, 297, 302, 336, 347, 357, 375, 386, 404, 421, 430, 436, 457, 471, 517, 528, 567, 573, 586, 616, 652, 654, 678, 770, 785, 797, 819, 834, 884, 894, 920, 926, 936, 942, 950, 952, 961, 962, 979, 983, 1010, 1020, 1041, 1046, 1065, 1075, 1136, 1152, 1160, 1172, 1179, 1194, 1210, 1219, 1220, 1241, 1247, 1268, 1284, 1307, 1322, 1338, 1352, 1364, 1374, 1382, 1401, 1402, 1407, 1414, 1419, 1420, 1429, 1437, 1441, 1485, 1490, 1495, 1497, 1504, 1505, 1506, 1508, 1513, 1522, 1524, 1528, 1603, 1675, 3036, 3038, 3040, 3043, 3049, 3053, 3055, 3100, 3107, 3111, 3118, 3119, 3124, 3126, 3127, 3131, 3137, 3137, 3161, 3166, 3183, 3233, 3491, 3563, 3586
Zero-point energy: 1041 kJ/mol
Entropy at 298.15 K (vibrations below 60 cm^-1 counted as 60): 666.0 J/(mol K)
Rotational constants (GHz): 0.376, 0.136, 0.134

CC(C)N1C[C@]2(C)N[C@@H](Br)O[C@H]2S[C@]1(N)C(C)(C)C[N+](=O)[O-], C13H25BrN4O3S:

Vibrational wavenumbers, cm⁻¹: 34, 42, 63, 73, 75, 94, 114, 124, 141, 177, 183, 207, 212, 217, 222, 235, 245, 254, 269, 288, 293, 296, 313, 316, 321, 335, 358, 369, 372, 388, 405, 412, 425, 431, 462, 487, 508, 526, 558, 617, 627, 660, 682, 708, 758, 762, 776, 815, 836, 861, 886, 911, 917, 925, 932, 947, 958, 961, 967, 972, 1000, 1012, 1022, 1029, 1054, 1083, 1098, 1122, 1138, 1149, 1167, 1186, 1196, 1222, 1240, 1247, 1252, 1270, 1281, 1285, 1316, 1320, 1340, 1345, 1357, 1362, 1377, 1396, 1401, 1405, 1412, 1417, 1421, 1428, 1432, 1436, 1477, 1483, 1486, 1489, 1494, 1498, 1502, 1507, 1511, 1514, 1518, 1526, 1611, 1655, 2993, 3031, 3036, 3042, 3043, 3052, 3054, 3086, 3096, 3103, 3107, 3116, 3117, 3119, 3128, 3129, 3139, 3146, 3155, 3161, 3162, 3197, 3514, 3567, 3606
Zero-point energy: 1039 kJ/mol
Entropy at 298.15 K (vibrations below 60 cm^-1 counted as 60): 666.0 J/(mol K)
Rotational constants (GHz): 0.494, 0.114, 0.104

CC(C)N1C[C@H]2CCCS[C@H]2C[C@@H]1B(O)O, C11H22BNO2S:

Vibrational wavenumbers, cm⁻¹: 48, 57, 70, 81, 117, 139, 169, 181, 193, 224, 250, 257, 286, 306, 326, 335, 361, 375, 428, 455, 463, 485, 519, 540, 577, 584, 622, 666, 701, 706, 741, 769, 822, 840, 867, 880, 906, 926, 932, 951, 962, 987, 996, 1015, 1041, 1045, 1068, 1073, 1094, 1108, 1117, 1143, 1152, 1178, 1199, 1207, 1212, 1233, 1257, 1266, 1270, 1302, 1311, 1334, 1339, 1351, 1358, 1375, 1382, 1391, 1395, 1398, 1408, 1414, 1423, 1435, 1465, 1471, 1478, 1487, 1489, 1495, 1496, 1504, 1511, 1518, 2937, 2994, 3007, 3017, 3019, 3030, 3033, 3034, 3037, 3040, 3043, 3063, 3073, 3078, 3084, 3106, 3111, 3117, 3117, 3122, 3771, 3890
Zero-point energy: 879 kJ/mol
Entropy at 298.15 K (vibrations below 60 cm^-1 counted as 60): 535.4 J/(mol K)
Rotational constants (GHz): 0.707, 0.345, 0.283

CC(C)N1C[C@H]2CCCS[C@@H]2C[C@H]1B(O)O, C11H22BNO2S:

Vibrational wavenumbers, cm⁻¹: 56, 58, 68, 84, 98, 143, 156, 219, 229, 258, 266, 279, 289, 295, 316, 335, 350, 388, 409, 427, 451, 472, 484, 528, 555, 587, 627, 657, 700, 769, 777, 787, 807, 836, 881, 890, 902, 918, 923, 945, 971, 985, 997, 1020, 1034, 1061, 1076, 1088, 1096, 1098, 1125, 1142, 1148, 1159, 1186, 1204, 1216, 1227, 1255, 1257, 1279, 1291, 1304, 1327, 1333, 1351, 1364, 1379, 1381, 1389, 1393, 1402, 1403, 1410, 1415, 1423, 1452, 1470, 1483, 1486, 1487, 1495, 1496, 1499, 1510, 1517, 2979, 2989, 3004, 3022, 3028, 3033, 3034, 3035, 3036, 3041, 3048, 3057, 3069, 3078, 3095, 3104, 3105, 3112, 3123, 3134, 3671, 3855
Zero-point energy: 879 kJ/mol
Entropy at 298.15 K (vibrations below 60 cm^-1 counted as 60): 534.1 J/(mol K)
Rotational constants (GHz): 0.668, 0.342, 0.288